Geometry and vibrations of C/C(=N/c1ccc(CN)cc1)NC(=O)[C@@]1(F)N[C@H]1F, C12H14F2N4O, calculated (isolated molecules, Å, at the energy minimum):

Vibrational wavenumbers, cm⁻¹: 15, 20, 28, 47, 48, 97, 103, 124, 149, 178, 219, 232, 250, 259, 274, 325, 334, 354, 404, 414, 433, 451, 475, 500, 523, 533, 592, 610, 626, 654, 687, 719, 777, 778, 815, 844, 854, 860, 876, 880, 927, 950, 965, 989, 1004, 1035, 1040, 1059, 1067, 1071, 1096, 1121, 1144, 1179, 1188, 1205, 1232, 1236, 1255, 1286, 1293, 1315, 1326, 1348, 1374, 1421, 1427, 1448, 1453, 1471, 1486, 1515, 1539, 1552, 1616, 1654, 1662, 1724, 1776, 2993, 3053, 3068, 3140, 3170, 3176, 3182, 3197, 3199, 3204, 3477, 3502, 3561, 3592
Zero-point energy: 678 kJ/mol
Entropy at 298.15 K (vibrations below 60 cm^-1 counted as 60): 576.9 J/(mol K)
Rotational constants (GHz): 0.555, 0.214, 0.172

33
C/C(=N/c1ccc(CN)cc1)NC(=O)[C@@]1(F)N[C@H]1F
C -2.2408 -1.6248 -2.7859
C -1.2214 -0.9572 -1.9253
N -0.1145 -0.5676 -2.4230
C 0.8341 0.0685 -1.5909
C 0.6874 1.4092 -1.2287
C 1.6447 2.0305 -0.4363
C 2.7642 1.3304 0.0116
C 3.8169 2.0085 0.8508
N 3.2128 2.9426 1.7983
C 2.9029 -0.0058 -0.3566
C 1.9563 -0.6347 -1.1573
N -1.4994 -0.7902 -0.5565
C -2.6346 -1.1173 0.1230
O -3.6424 -1.6106 -0.3333
C -2.5505 -0.8064 1.6002
F -1.6423 0.1629 1.9019
N -3.7773 -0.7683 2.3407
C -2.8557 -1.8446 2.5973
F -3.1597 -3.0879 2.1662
H -2.4756 -2.6169 -2.4069
H -3.1718 -1.0631 -2.7911
H -1.8302 -1.6879 -3.7877
H -0.1763 1.9589 -1.5788
H 1.5243 3.0653 -0.1485
H 4.4780 2.5867 0.2019
H 4.4334 1.2355 1.3226
H 3.9308 3.4298 2.3165
H 2.6510 2.4377 2.4718
H 3.7639 -0.5662 -0.0143
H 2.0750 -1.6693 -1.4476
H -0.7771 -0.3288 -0.0210
H -4.5303 -1.0657 1.7221
H -2.3756 -1.8530 3.5648